## Conformers of CS[C@@H](C=O)Cc1ccncc1 (calculated, isolated molecules, atoms numbered as in the SMILES, hydrogens last, ±0.004 eV)

conformer,shape,energy above the lowest (eV)
1,C1-S2-C3-C4 -68°; S2-C3-C4-O5 102°; S2-C3-C6-C7 167°; C3-C6-C7-C8 91°,0.000
2,C1-S2-C3-C4 -66°; S2-C3-C4-O5 108°; S2-C3-C6-C7 64°; C3-C6-C7-C8 -105°,0.034
3,C1-S2-C3-C4 -66°; S2-C3-C4-O5 107°; S2-C3-C6-C7 66°; C3-C6-C7-C8 -97°,0.034
4,C1-S2-C3-C4 70°; S2-C3-C4-O5 -101°; S2-C3-C6-C7 179°; C3-C6-C7-C8 101°,0.043
5,C1-S2-C3-C4 71°; S2-C3-C4-O5 -102°; S2-C3-C6-C7 70°; C3-C6-C7-C8 79°,0.057